Electron affinities of radicals, calculated (isolated molecules, 298.15 K, machine-learned potential, ±0.019 eV):

radical	anion	electron affinity (eV)
O=C1[CH]CC(F)N1	O=C1[CH-]CC(F)N1	1.700
O=C1CCC(F)[N]1	O=C1CCC(F)[N-]1	3.241
O=C1[CH]CC(O)N1	O=C1[CH-]CC(O)N1	1.680
[O]C1CCC(=O)N1	O=C1CCC([O-])N1	2.725
O=C1CCC(O)[N]1	O=C1CCC(O)[N-]1	3.052
O=C1[CH]CC([N+](=O)[O-])N1	O=C1[CH-]CC([N+](=O)[O-])N1	2.095
O=C1CCC([N+](=O)[O-])[N]1	O=C1CCC([N+](=O)[O-])[N-]1	3.669
O=C1[CH]CC([SiH3])N1	O=C1[CH-]CC([SiH3])N1	1.629
O=C1CCC([SiH3])[N]1	O=C1CCC([SiH3])[N-]1	2.626
O=C1[CH]CCN1	O=C1[CH-]CCN1	1.400
O=C1CCC[N]1	O=C1CCC[N-]1	2.558
C=CN1CCC[CH]C1=O	C=CN1CCC[CH-]C1=O	1.701
CC1[CH]C(=O)N(C)CC1	CC1[CH-]C(=O)N(C)CC1	1.412
CC1CCN([NH])C(=O)C1	CC1CCN([NH-])C(=O)C1	0.843
CC1[CH]C(=O)N(N)CC1	CC1[CH-]C(=O)N(N)CC1	1.567